# Geometry of FC(F)(F)[C@@H]1C=CCC[C@@H]1[C@H]1CO1, C9H11F3O, computed (isolated molecules, Å, at the energy minimum)

Rotational constants (GHz): 0.952, 0.814, 0.529

24
FC(F)(F)[C@@H]1C=CCC[C@@H]1[C@H]1CO1 C9H11F3O
H 0.51 0.65 -2.12
C -2.45 -0.43 -1.80
H 2.90 0.66 -1.13
H -2.00 -1.27 -2.32
F 0.01 1.98 1.56
H -0.70 -1.19 1.53
C 0.75 0.57 -1.06
C 1.37 -0.68 1.44
O -2.78 -0.67 -0.43
H 1.61 -1.03 2.43
H 3.35 -0.82 0.81
C -1.70 0.22 -0.73
F -1.85 0.98 1.96
C 2.12 -0.06 -0.87
H 2.25 -0.90 -1.56
C 2.34 -0.55 0.53
C -0.33 -0.26 -0.36
F -0.17 0.67 3.26
C -0.52 0.82 1.98
H 0.74 1.59 -0.65
H -3.19 0.13 -2.36
H -1.93 1.26 -0.52
H -0.25 -1.29 -0.73
C -0.08 -0.38 1.15